Electron affinities of radicals, calculated (isolated molecules, 298.15 K, ±2 kJ/mol)

radical,anion,electron affinity (kJ/mol)
COC1CCC[N]1,COC1CCC[N-]1,115
COC1CCCOC2[N]CSC12,COC1CCCOC2[N-]CSC12,180